Computed effects of one substituent (gas phase, 298.15 K, ±0.5 kcal/mol):

Bond dissociation enthalpy

substituent: molecule, product, bond dissociation enthalpy (kcal/mol)
H: CC(=O)CC=S, CC(=O)[CH]C=S + [H], 78.7
trimethylsilyl: CC(=O)CC(=S)[Si](C)(C)C, CC(=O)[CH]C(=S)[Si](C)(C)C + [H], 80.6
carboxymethyl: CC(=O)CC(=S)CC(=O)O, CC(=O)[CH]C(=S)CC(=O)O + [H], 81.4
hydroxymethyl: CC(=O)CC(=S)CO, CC(=O)[CH]C(=S)CO + [H], 82.8
4-pyridyl: CC(=O)CC(=S)c1ccncc1, CC(=O)[CH]C(=S)c1ccncc1 + [H], 84.2
methylsulfonyl: CC(=O)CC(=S)S(C)(=O)=O, CC(=O)[CH]C(=S)S(C)(=O)=O + [H], 84.3
4-chlorophenyl: CC(=O)CC(=S)c1ccc(Cl)cc1, CC(=O)[CH]C(=S)c1ccc(Cl)cc1 + [H], 85.0
methoxy: COC(=S)CC(C)=O, COC(=S)[CH]C(C)=O + [H], 89.8

Deprotonation enthalpy

substituent: molecule, product, deprotonation enthalpy (kcal/mol)
2-hydroxyethyl: COc1ccc(CC(=O)CCCO)cc1, COc1ccc([CH-]C(=O)CCCO)cc1, 341.9
bromo: COc1ccc(CC(=O)CBr)cc1, COc1ccc([CH-]C(=O)CBr)cc1, 343.8
acetoxy: COc1ccc(CC(=O)COC(C)=O)cc1, COc1ccc([CH-]C(=O)COC(C)=O)cc1, 346.2
silyl: COc1ccc(CC(=O)C[SiH3])cc1, COc1ccc([CH-]C(=O)C[SiH3])cc1, 347.0
propargyl: C#CCCC(=O)Cc1ccc(OC)cc1, C#CCCC(=O)[CH-]c1ccc(OC)cc1, 347.3
H: COc1ccc(CC(C)=O)cc1, COc1ccc([CH-]C(C)=O)cc1, 352.0

Proton affinity

substituent: molecule, product, proton affinity (kcal/mol)
cyano: COC(=O)COC(=O)C(N)C#N, COC(=O)COC(=[OH+])C(N)C#N, 197.8
trifluoromethyl: COC(=O)COC(=O)C(N)C(F)(F)F, COC(=O)COC(=[OH+])C(N)C(F)(F)F, 201.6
methylsulfonyl: COC(=O)COC(=O)C(N)S(C)(=O)=O, COC(=O)COC(=[OH+])C(N)S(C)(=O)=O, 201.9
mercapto: COC(=O)COC(=O)C(N)S, COC(=O)COC(=[OH+])C(N)S, 205.9
methoxy: COC(=O)COC(=O)C(N)OC, COC(=O)COC(=[OH+])C(N)OC, 206.6
carbamoyl: COC(=O)COC(=O)C(N)C(N)=O, COC(=O)COC(=[OH+])C(N)C(N)=O, 207.2
methylthio: COC(=O)COC(=O)C(N)SC, COC(=O)COC(=[OH+])C(N)SC, 208.1
methoxycarbonyl: COC(=O)COC(=O)C(N)C(=O)OC, COC(=O)COC(=[OH+])C(N)C(=O)OC, 209.1
H: COC(=O)COC(=O)CN, COC(=O)COC(=[OH+])CN, 209.7
ethynyl: C#CC(N)C(=O)OCC(=O)OC, C#CC(N)C(=[OH+])OCC(=O)OC, 209.8
methyl: COC(=O)COC(=O)C(C)N, COC(=O)COC(=[OH+])C(C)N, 212.3
hydroxymethyl: COC(=O)COC(=O)C(N)CO, COC(=O)COC(=[OH+])C(N)CO, 212.5